Electron affinities of radicals (calculated, isolated molecules, 298.15 K, ±0.6 kcal/mol)

{"radical": "[CH2]C(=O)Oc1ccc(O)nc1", "anion": "[CH2-]C(=O)Oc1ccc(O)nc1", "electron_affinity_kcal_per_mol": 53.7}
{"radical": "CC(=O)Oc1ccc([O])nc1", "anion": "CC(=O)Oc1ccc([O-])nc1", "electron_affinity_kcal_per_mol": 65.5}
{"radical": "[CH2]C(=O)Oc1ccc(S(C)(=O)=O)cn1", "anion": "[CH2-]C(=O)Oc1ccc(S(C)(=O)=O)cn1", "electron_affinity_kcal_per_mol": 63.7}
{"radical": "[CH2]S(=O)(=O)c1ccc(OC(C)=O)nc1", "anion": "[CH2-]S(=O)(=O)c1ccc(OC(C)=O)nc1", "electron_affinity_kcal_per_mol": 62.3}